## Skateboard cut from silicon, H36Si26, heated, 1.5 ps at each temperature, computed

| temperature (K) | bonds left from before heating | pieces | outcome |
| --- | --- | --- | --- |
| 300 | 100% | 1 | holds its shape |
| 700 | 100% | 1 | holds its shape |
| 1100 | 100% | 1 | holds its shape |
| 1600 | 100% | 1 | holds its shape |
| 2200 | 100% | 1 | holds its shape |